Relaxed molecules, computed positions (Å). Atoms in the order of the SMILES, hydrogens last

## CC#C[C@H](Cl)CCCN

| atom | x (Å) | y (Å) | z (Å) |
| --- | --- | --- | --- |
| C1 | 2.058 | -1.350 | 3.589 |
| C2 | 1.494 | -1.104 | 2.266 |
| C3 | 1.034 | -0.907 | 1.169 |
| C4 | 0.472 | -0.628 | -0.143 |
| Cl5 | 1.549 | -1.330 | -1.418 |
| C6 | 0.278 | 0.863 | -0.376 |
| C7 | -0.289 | 1.218 | -1.747 |
| C8 | -1.547 | 0.448 | -2.120 |
| N9 | -2.554 | 0.554 | -1.064 |
| H10 | 3.022 | -1.850 | 3.504 |
| H11 | 1.398 | -1.983 | 4.179 |
| H12 | 2.204 | -0.415 | 4.124 |
| H13 | -0.475 | -1.148 | -0.259 |
| H14 | 1.234 | 1.366 | -0.227 |
| H15 | -0.400 | 1.201 | 0.408 |
| H16 | 0.463 | 1.044 | -2.516 |
| H17 | -0.507 | 2.290 | -1.755 |
| H18 | -1.897 | 0.806 | -3.095 |
| H19 | -1.304 | -0.608 | -2.246 |
| H20 | -2.854 | 1.515 | -0.965 |
| H21 | -3.378 | 0.020 | -1.307 |

Bonds of each atom but hydrogen, with their lengths:
C1: C2 1.459, H10 1.089, H11 1.088, H12 1.087
C2: C1 1.459, C3 1.206
C3: C2 1.206, C4 1.454
C4: C3 1.454, Cl5 1.811, C6 1.522, H13 1.087
Cl5: C4 1.811
C6: C4 1.522, C7 1.526, H14 1.090, H15 1.090
C7: C6 1.526, C8 1.521, H16 1.090, H17 1.094
C8: C7 1.521, N9 1.463, H18 1.096, H19 1.091
N9: C8 1.463, H20 1.012, H21 1.012

Angles: C1–C2–C3 180°, C2–C3–C4 178°, C3–C4–Cl5 109°, C3–C4–C6 112°, Cl5–C4–C6 110°, C4–C6–C7 114°, C6–C7–C8 114°, C7–C8–N9 111°

C4 [C@H]: H13, Cl5, C6 anticlockwise seen from C3

## COC(=O)[C@H]1O[C@H]1c1ccc(F)cc1

| atom | x (Å) | y (Å) | z (Å) |
| --- | --- | --- | --- |
| C1 | -1.202 | -2.692 | -2.045 |
| O2 | -0.852 | -2.571 | -0.659 |
| C3 | 0.323 | -1.963 | -0.438 |
| O4 | 1.054 | -1.558 | -1.299 |
| C5 | 0.560 | -1.871 | 1.036 |
| O6 | 1.774 | -1.277 | 1.449 |
| C7 | 0.578 | -0.554 | 1.712 |
| C8 | 0.370 | 0.739 | 1.014 |
| C9 | -0.707 | 1.537 | 1.395 |
| C10 | -0.948 | 2.752 | 0.767 |
| C11 | -0.082 | 3.152 | -0.236 |
| F12 | -0.303 | 4.328 | -0.846 |
| C13 | 1.003 | 2.390 | -0.626 |
| C14 | 1.228 | 1.174 | 0.006 |
| H15 | -0.464 | -3.298 | -2.564 |
| H16 | -2.172 | -3.172 | -2.057 |
| H17 | -1.249 | -1.710 | -2.506 |
| H18 | 0.236 | -2.735 | 1.603 |
| H19 | 0.275 | -0.565 | 2.754 |
| H20 | -1.365 | 1.210 | 2.188 |
| H21 | -1.776 | 3.385 | 1.045 |
| H22 | 1.655 | 2.749 | -1.409 |
| H23 | 2.063 | 0.554 | -0.281 |

Bonds of each atom but hydrogen, with their lengths:
C1: O2 1.435, H15 1.087, H16 1.082, H17 1.086
O2: C1 1.435, C3 1.341
C3: O2 1.341, O4 1.200, C5 1.496
O4: C3 1.200
C5: C3 1.496, O6 1.413, C7 1.480, H18 1.083
O6: C5 1.413, C7 1.422
C7: C5 1.480, O6 1.422, C8 1.484, H19 1.085
C8: C7 1.484, C9 1.394, C14 1.393
C9: C8 1.394, C10 1.389, H20 1.081
C10: C9 1.389, C11 1.384, H21 1.079
C11: C10 1.384, F12 1.343, C13 1.382
F12: C11 1.343
C13: C11 1.382, C14 1.389, H22 1.080
C14: C8 1.393, C13 1.389, H23 1.079

Angles: C1–O2–C3 114°, O2–C3–O4 125°, O2–C3–C5 109°, O4–C3–C5 126°, C3–C5–O6 117°, C3–C5–C7 120°, O6–C5–C7 59°, C5–O6–C7 63°, C5–C7–O6 58°, C5–C7–C8 124°, O6–C7–C8 118°, C7–C8–C9 119°, C7–C8–C14 122°, C9–C8–C14 120°, C8–C9–C10 121°, C9–C10–C11 118°, C10–C11–F12 119°, C10–C11–C13 122°, F12–C11–C13 119°, C11–C13–C14 119°, C8–C14–C13 120°

## CS(=O)(=O)C(=O)C(=O)CF

| atom | x (Å) | y (Å) | z (Å) |
| --- | --- | --- | --- |
| C1 | 2.486 | 0.121 | 0.554 |
| S2 | 0.741 | 0.049 | 0.759 |
| O3 | 0.255 | 1.315 | 1.227 |
| O4 | 0.382 | -1.158 | 1.445 |
| C5 | 0.138 | -0.129 | -0.959 |
| O6 | 0.914 | -0.157 | -1.867 |
| C7 | -1.403 | -0.254 | -1.182 |
| O8 | -1.772 | -0.585 | -2.272 |
| C9 | -2.320 | 0.051 | -0.024 |
| F10 | -3.617 | -0.131 | -0.404 |
| H11 | 2.879 | 0.218 | 1.564 |
| H12 | 2.828 | -0.800 | 0.093 |
| H13 | 2.739 | 0.987 | -0.047 |
| H14 | -2.168 | 1.083 | 0.299 |
| H15 | -2.084 | -0.609 | 0.813 |

Bonds of each atom but hydrogen, with their lengths:
C1: S2 1.758, H11 1.088, H12 1.085, H13 1.084
S2: C1 1.758, O3 1.435, O4 1.434, C5 1.829
O3: S2 1.435
O4: S2 1.434
C5: S2 1.829, O6 1.195, C7 1.562
O6: C5 1.195
C7: C5 1.562, O8 1.197, C9 1.508
O8: C7 1.197
C9: C7 1.508, F10 1.364, H14 1.092, H15 1.092
F10: C9 1.364

Angles: C1–S2–O3 110°, C1–S2–O4 110°, C1–S2–C5 103°, O3–S2–O4 120°, O3–S2–C5 106°, O4–S2–C5 107°, S2–C5–O6 120°, S2–C5–C7 118°, O6–C5–C7 122°, C5–C7–O8 117°, C5–C7–C9 118°, O8–C7–C9 125°, C7–C9–F10 110°

## C[S@](=O)C[C@](N)(O)C(F)(F)F

| atom | x (Å) | y (Å) | z (Å) |
| --- | --- | --- | --- |
| C1 | 1.631 | 2.465 | 0.353 |
| S2 | -0.025 | 1.780 | 0.308 |
| O3 | -0.440 | 1.612 | 1.733 |
| C4 | 0.479 | 0.132 | -0.247 |
| C5 | -0.678 | -0.843 | -0.001 |
| N6 | -1.873 | -0.340 | -0.639 |
| O7 | -0.910 | -1.045 | 1.353 |
| C8 | -0.275 | -2.226 | -0.542 |
| F9 | -1.228 | -3.126 | -0.324 |
| F10 | -0.078 | -2.160 | -1.872 |
| F11 | 0.854 | -2.674 | 0.002 |
| H12 | 1.538 | 3.482 | 0.725 |
| H13 | 2.044 | 2.476 | -0.654 |
| H14 | 2.245 | 1.872 | 1.028 |
| H15 | 0.725 | 0.203 | -1.307 |
| H16 | 1.351 | -0.180 | 0.325 |
| H17 | -1.795 | -0.348 | -1.648 |
| H18 | -2.660 | -0.913 | -0.367 |
| H19 | -0.910 | -0.167 | 1.774 |

Bonds of each atom but hydrogen, with their lengths:
C1: S2 1.793, H12 1.087, H13 1.088, H14 1.088
S2: C1 1.793, O3 1.494, C4 1.811
O3: S2 1.494
C4: S2 1.811, C5 1.533, H15 1.090, H16 1.089
C5: C4 1.533, N6 1.445, O7 1.389, C8 1.539
N6: C5 1.445, H17 1.012, H18 1.011
O7: C5 1.389, H19 0.974
C8: C5 1.539, F9 1.329, F10 1.346, F11 1.331
F9: C8 1.329
F10: C8 1.346
F11: C8 1.331

Angles: C1–S2–O3 106°, C1–S2–C4 96°, O3–S2–C4 106°, S2–C4–C5 109°, C4–C5–N6 109°, C4–C5–O7 112°, C4–C5–C8 109°, N6–C5–O7 110°, N6–C5–C8 112°, O7–C5–C8 105°, C5–C8–F9 111°, C5–C8–F10 110°, C5–C8–F11 112°, F9–C8–F10 107°, F9–C8–F11 108°, F10–C8–F11 107°

## C=CCc1cc(CC#N)[nH]n1

| atom | x (Å) | y (Å) | z (Å) |
| --- | --- | --- | --- |
| C1 | 2.459 | -2.568 | 1.038 |
| C2 | 1.167 | -2.256 | 1.100 |
| C3 | 0.269 | -2.149 | -0.097 |
| C4 | -0.319 | -0.780 | -0.241 |
| C5 | 0.354 | 0.462 | -0.231 |
| C6 | -0.639 | 1.400 | -0.405 |
| C7 | -0.572 | 2.896 | -0.496 |
| C8 | -1.908 | 3.489 | -0.525 |
| N9 | -2.990 | 3.896 | -0.554 |
| N10 | -1.797 | 0.713 | -0.503 |
| N11 | -1.628 | -0.618 | -0.400 |
| H12 | 2.940 | -2.777 | 0.091 |
| H13 | 3.066 | -2.634 | 1.929 |
| H14 | 0.710 | -2.049 | 2.061 |
| H15 | 0.834 | -2.407 | -0.995 |
| H16 | -0.560 | -2.852 | -0.016 |
| H17 | 1.407 | 0.640 | -0.107 |
| H18 | -0.043 | 3.202 | -1.398 |
| H19 | -0.029 | 3.303 | 0.356 |
| H20 | -2.723 | 1.091 | -0.610 |

Bonds of each atom but hydrogen, with their lengths:
C1: C2 1.331, H12 1.083, H13 1.080
C2: C1 1.331, C3 1.500, H14 1.084
C3: C2 1.500, C4 1.497, H15 1.092, H16 1.090
C4: C3 1.497, C5 1.413, N11 1.329
C5: C4 1.413, C6 1.377, H17 1.075
C6: C5 1.377, C7 1.500, N10 1.350
C7: C6 1.500, C8 1.462, H18 1.090, H19 1.089
C8: C7 1.462, N9 1.156
N9: C8 1.156
N10: C6 1.350, N11 1.346, H20 1.006
N11: C4 1.329, N10 1.346

Angles: C1–C2–C3 124°, C2–C3–C4 112°, C3–C4–C5 128°, C3–C4–N11 121°, C5–C4–N11 111°, C4–C5–C6 105°, C5–C6–C7 131°, C5–C6–N10 106°, C7–C6–N10 123°, C6–C7–C8 111°, C7–C8–N9 177°, C6–N10–N11 113°, C4–N11–N10 105°

## C=CCCc1cccc(-c2cccs2)c1

| atom | x (Å) | y (Å) | z (Å) |
| --- | --- | --- | --- |
| C1 | 2.881 | 1.013 | 2.707 |
| C2 | 1.606 | 1.095 | 2.330 |
| C3 | 0.453 | 0.623 | 3.159 |
| C4 | -0.326 | -0.524 | 2.497 |
| C5 | -0.942 | -0.122 | 1.184 |
| C6 | -2.081 | 0.685 | 1.159 |
| C7 | -2.620 | 1.103 | -0.051 |
| C8 | -2.038 | 0.714 | -1.251 |
| C9 | -0.900 | -0.095 | -1.249 |
| C10 | -0.265 | -0.521 | -2.501 |
| C11 | 0.476 | -1.652 | -2.734 |
| C12 | 0.946 | -1.745 | -4.071 |
| C13 | 0.557 | -0.681 | -4.834 |
| S14 | -0.377 | 0.433 | -3.932 |
| C15 | -0.363 | -0.498 | -0.022 |
| H16 | 3.681 | 1.358 | 2.069 |
| H17 | 3.155 | 0.600 | 3.670 |
| H18 | 1.367 | 1.511 | 1.358 |
| H19 | 0.817 | 0.296 | 4.135 |
| H20 | -0.237 | 1.454 | 3.331 |
| H21 | 0.349 | -1.367 | 2.342 |
| H22 | -1.111 | -0.856 | 3.180 |
| H23 | -2.544 | 0.988 | 2.089 |
| H24 | -3.505 | 1.724 | -0.062 |
| H25 | -2.476 | 1.024 | -2.191 |
| H26 | 0.654 | -2.402 | -1.979 |
| H27 | 1.538 | -2.563 | -4.449 |
| H28 | 0.769 | -0.493 | -5.873 |
| H29 | 0.538 | -1.100 | -0.010 |

Bonds of each atom but hydrogen, with their lengths:
C1: C2 1.332, H16 1.080, H17 1.083
C2: C1 1.332, C3 1.496, H18 1.084
C3: C2 1.496, C4 1.536, H19 1.092, H20 1.094
C4: C3 1.536, C5 1.505, H21 1.091, H22 1.092
C5: C4 1.505, C6 1.396, C15 1.390
C6: C5 1.396, C7 1.389, H23 1.082
C7: C6 1.389, C8 1.389, H24 1.081
C8: C7 1.389, C9 1.396, H25 1.082
C9: C8 1.396, C10 1.467, C15 1.399
C10: C9 1.467, C11 1.372, S14 1.723
C11: C10 1.372, C12 1.420, H26 1.079
C12: C11 1.420, C13 1.366, H27 1.078
C13: C12 1.366, S14 1.711, H28 1.077
S14: C10 1.723, C13 1.711
C15: C5 1.390, C9 1.399, H29 1.084

Angles: C1–C2–C3 124°, C2–C3–C4 113°, C3–C4–C5 113°, C4–C5–C6 120°, C4–C5–C15 121°, C6–C5–C15 119°, C5–C6–C7 120°, C6–C7–C8 120°, C7–C8–C9 120°, C8–C9–C10 121°, C8–C9–C15 119°, C10–C9–C15 120°, C9–C10–C11 128°, C9–C10–S14 121°, C11–C10–S14 111°, C10–C11–C12 113°, C11–C12–C13 112°, C12–C13–S14 112°, C10–S14–C13 92°, C5–C15–C9 122°